Enthalpies of isomers of C11H20O3 (computed, gas phase, 298.15 K, from a machine-learned potential, ±0.01 eV)

isomer: relative enthalpy (eV)
CC(C)(C)[C@@H]1COCCC[C@H]1C(=O)O: 0.000
CC(C)(C)[C@@H]1COCCC[C@@H]1C(=O)O: 0.135